Calculated positions (Å), a relaxed molecule. Atoms in no particular order

atom x y z
H1 1.211 2.138 -0.080
H2 -0.713 -3.369 0.059
H3 0.069 0.349 -2.042
C4 -0.495 -1.544 -1.186
H5 -0.213 -2.121 -2.069
H6 -0.216 1.853 2.456
N7 0.203 2.416 1.728
H8 1.494 0.897 1.112
C9 -0.288 0.638 0.021
C10 -0.220 -2.383 0.029
O11 0.494 -2.028 0.936
H12 1.305 -0.360 -1.010
C13 0.230 -0.215 -1.120
H14 -1.576 -1.393 -1.241
H15 -0.554 2.973 1.353
C16 0.720 1.546 0.696
O17 -1.451 0.603 0.357

Bonds of each atom but hydrogen, with their lengths:
C4: H5 1.092, C10 1.502, C13 1.515, H14 1.093
N7: H6 1.011, H15 1.012, C16 1.445
C9: C13 1.516, C16 1.515, O17 1.211
C10: H2 1.103, C4 1.502, O11 1.208
O11: C10 1.208
C13: H3 1.093, C4 1.515, C9 1.516, H12 1.090
C16: H1 1.093, N7 1.445, H8 1.092, C9 1.515
O17: C9 1.211

Double bonds: C9=O17, C10=O11

SMILES: NCC(=O)CCC=O

Atoms in the order of the SMILES: N7, C16, C9, O17, C13, C4, C10, O11